Computed isomers (isolated molecules, 298.15 K, machine-learned potential, ±1.3 kJ/mol)

C19H24N2OSi

{"isomer": "CCOc1ncncc1/C=C\\C(=C/c1ccccc1)[Si](C)(C)C", "relative_enthalpy_kj_per_mol": 2}
{"isomer": "CCOc1ncncc1/C=C/C(=C\\c1ccccc1)[Si](C)(C)C", "relative_enthalpy_kj_per_mol": 0}
{"isomer": "CCOc1ncncc1/C=C/C(=C/c1ccccc1)[Si](C)(C)C", "relative_enthalpy_kj_per_mol": 12}
{"isomer": "CCOc1ncncc1/C=C\\C(=C\\c1ccccc1)[Si](C)(C)C", "relative_enthalpy_kj_per_mol": 19}

C14H14O2S

{"isomer": "COc1ccc(/C=C(/O)Cc2cccs2)cc1", "relative_enthalpy_kj_per_mol": 9}
{"isomer": "COc1ccc(/C=C(\\O)Cc2cccs2)cc1", "relative_enthalpy_kj_per_mol": 0}